## Conformers (computed, gas phase, atoms numbered as in the SMILES, hydrogens last, ±0.4 kJ/mol)

### Cc1ccc([C@H]2C=CCC[C@@H]2C(F)F)cc1

conformer,shape,ΔE (kJ/mol)
1,C4-C5-C6-C7 -52°; C10-C11-C12-F13 60°,0.00
2,C4-C5-C6-C7 154°; C10-C11-C12-F13 55°,3.28
3,C4-C5-C6-C7 -57°; C10-C11-C12-F13 -67°,9.69
4,C4-C5-C6-C7 -31°; C10-C11-C12-F13 168°,10.79

### Cc1ccc([C@H]2C=CCC[C@H]2F)cc1

conformer,shape,ΔE (kJ/mol)
1,C4-C5-C6-C7 -29°,0.00
2,C4-C5-C6-C7 139°,0.73
3,C4-C5-C6-C7 -106°,14.87

### Cc1ccc([C@H]2C=CCC[C@@H]2F)cc1

conformer,shape,ΔE (kJ/mol)
1,C4-C5-C6-C7 150°,0.00
2,C4-C5-C6-C7 -45°,0.70

### Cc1ccc([C@H]2C=CCC[C@H]2N)cc1

conformer,shape,ΔE (kJ/mol)
1,C4-C5-C6-C7 -35°; C10-C11-N12-H28 59°,0.00
2,C4-C5-C6-C7 149°; C10-C11-N12-H28 69°,0.70
3,C4-C5-C6-C7 146°; C10-C11-N12-H28 -177°,3.07
4,C4-C5-C6-C7 141°; C10-C11-N12-H28 -67°,9.29
5,C4-C5-C6-C7 -35°; C10-C11-N12-H28 -56°,11.06

### Cc1ccc([C@H]2C=CCC[C@H]2[N+](=O)[O-])cc1

conformer,shape,ΔE (kJ/mol)
1,C4-C5-C6-C7 147°; C10-C11-N12-O13 15°,0.00
2,C4-C5-C6-C7 -35°; C10-C11-N12-O13 65°,9.77
3,C4-C5-C6-C7 -137°; C10-C11-N12-O13 -79°,22.55

### Cc1ccc([C@H]2C=CCC[C@H]2[SiH3])cc1

conformer,shape,ΔE (kJ/mol)
1,C4-C5-C6-C7 -43°,0.00
2,C4-C5-C6-C7 -30°,2.48